## Heats of reaction, calculated (isolated molecules, 298.15 K, from a machine-learned potential, ±0.03 eV)

reaction: type | heat of reaction (eV) | Gibbs energy of reaction (eV) | log10 K
CC(C)CSc1cc(O)c[nH]1 + ClCl (chlorine) -> CC(CCl)CSc1cc(O)c[nH]1 + Cl (hydrogen chloride): chlorination of a saturated carbon | -1.245 | -1.198 | 20.3
CC(C)CSc1cc(O)c[nH]1 + ClCl (chlorine) -> CC(C)C(Cl)Sc1cc(O)c[nH]1 + Cl (hydrogen chloride): chlorination of a saturated carbon | -1.285 | -1.240 | 21.0
c1nncc2c1CCS2 + ClCl (chlorine) -> ClC1Cc2cnncc2S1 + Cl (hydrogen chloride): chlorination of a saturated carbon | -1.218 | -1.195 | 20.2
c1nncc2c1CCS2 + O[N+](=O)[O-] (nitric acid) -> O=[N+]([O-])c1nncc2c1CCS2 + O (water): nitration of the aromatic ring with nitric acid | -1.131 | -1.074 | 18.2
CNS(=O)(=O)c1cccc(C(F)(F)F)c1 + ClCl (chlorine) -> O=S(=O)(NCCl)c1cccc(C(F)(F)F)c1 + Cl (hydrogen chloride): chlorination of a saturated carbon | -1.285 | -1.244 | 21.0
CNS(=O)(=O)c1cccc(C(F)(F)F)c1 + ClCl (chlorine) -> CNS(=O)(=O)c1cc(C(F)(F)F)ccc1Cl + Cl (hydrogen chloride): chlorination of the aromatic ring | -1.139 | -1.111 | 18.8
COC(=O)c1cc(O)nc(N(C)C)c1 + O[N+](=O)[O-] (nitric acid) -> COC(=O)c1cc(O)nc(N(C)C)c1[N+](=O)[O-] + O (water): nitration of the aromatic ring with nitric acid | -0.851 | -0.758 | 12.8
COC(=O)c1cc(O)nc(N(C)C)c1 + O[N+](=O)[O-] (nitric acid) -> COC(=O)c1cc(N(C)C)nc(O)c1[N+](=O)[O-] + O (water): nitration of the aromatic ring with nitric acid | -1.137 | -1.068 | 18.0